Enthalpies of isomers (calculated, isolated molecules, 298.15 K)

C7H11NO3S (±0.02 eV)

| isomer | ΔH relative to the lowest isomer listed (eV) |
| --- | --- |
| CSCOC(=O)/C=C\NC(C)=O | 0.000 |
| C#CCCN(C=O)CS(C)(=O)=O | 2.320 |
| O=C(O)[C@H]1CCS[C@H](/C=N/O)C1 | 1.229 |
| C#CC/C(=N\CS(C)(=O)=O)OC | 3.016 |
| C=C(C)[C@H]1C(=O)N[C@@H]1S(C)(=O)=O | 1.463 |
| C#CN1CCO[C@H](S(C)(=O)=O)C1 | 3.417 |
| CC(=O)NCC#CCS(C)(=O)=O | 1.874 |
| CS[C@H]1CCC(=O)[C@H]([N+](=O)[O-])C1 | 2.995 |

C10H14 (±0.009 eV)

| isomer | ΔH relative to the lowest isomer listed (eV) |
| --- | --- |
| C#C[C@H]1CCCC[C@H]1C=C | 0.000 |
| C#C[C@H]1CCCC[C@@H]1C=C | 0.009 |

C13H17NO3Si (±0.012 eV)

| isomer | ΔH relative to the lowest isomer listed (eV) |
| --- | --- |
| C[Si](C)(C)CC(=O)/C=C/c1ccc([N+](=O)[O-])cc1 | 0.000 |
| C[Si](C)(C)CC(=O)/C=C\c1ccc([N+](=O)[O-])cc1 | 0.190 |

C7H7NO2 (±0.02 eV)

| isomer | ΔH relative to the lowest isomer listed (eV) |
| --- | --- |
| C#C[C@H](C=O)/C=C/C(N)=O | 1.718 |
| Nc1ccc(/C=[O+]\[O-])cc1 | 3.451 |
| C=CO[C@H](C#N)/C=C/C=O | 1.931 |
| NC(=O)/C=C/c1ccco1 | 0.000 |
| O/N=C\Oc1ccccc1 | 1.597 |
| C=C[C@H](C=O)O/C=C/C#N | 1.814 |
| C#C/N=C/C=C/CC(=O)O | 1.882 |
| O=C/C=N/Cc1ccco1 | 1.290 |

C10H8N4O4S (±0.04 eV)

| isomer | ΔH relative to the lowest isomer listed (eV) |
| --- | --- |
| NS(=O)(=O)c1ccccc1C(=O)Oc1cnncn1 | 0.130 |
| C=Cc1nsc(OC(=O)n2nccc2C(=O)OC)n1 | 0.000 |

C12H19NO (±0.03 eV)

| isomer | ΔH relative to the lowest isomer listed (eV) |
| --- | --- |
| C[C@@H]1CC[C@@H](CCc2ccno2)CC1 | 0.891 |
| CC(C)(C)CNc1cccc(CO)c1 | 0.000 |
| CC[C@](O)(Cc1ccccc1)N(C)C | 0.295 |

C11H19ClF2N2O (±0.012 eV)

| isomer | ΔH relative to the lowest isomer listed (eV) |
| --- | --- |
| C[C@H]1C[C@H]2N(C)CCC[C@@]2(Cl)O[C@H](C(F)F)N1 | 0.283 |
| C[C@H]1C[C@@H]2N(C)CCC[C@]2(Cl)O[C@H](C(F)F)N1 | 0.075 |
| C[C@H]1C[C@H]2N(C)CCC[C@@]2(Cl)O[C@@H](C(F)F)N1 | 0.000 |
| C[C@H]1C[C@H]2N(C)CCC[C@]2(Cl)O[C@@H](C(F)F)N1 | 0.161 |

C11H10S (±0.01 eV)

| isomer | ΔH relative to the lowest isomer listed (eV) |
| --- | --- |
| C#C[C@H]1C[C@H]1/C=C/c1cccs1 | 0.015 |
| C#C[C@H]1C[C@@H]1/C=C/c1cccs1 | 0.000 |
| C#C[C@H]1C[C@H]1/C=C\c1cccs1 | 0.036 |
| C#C[C@H]1C[C@@H]1/C=C\c1cccs1 | 0.026 |